Computed conformers (gas phase, atoms numbered as in the SMILES, hydrogens last, ±0.1 kcal/mol)

C=CCC(=O)Nc1cccc(C(=O)OC)c1

conformer: shape, relative energy (kcal/mol)
1: C1-C2-C3-C4 -111°; C2-C3-C4-O5 -148°; C3-C4-N6-C7 177°; C4-N6-C7-C8 2°; C10-C11-C12-O13 180°, 0.00
2: C1-C2-C3-C4 -110°; C2-C3-C4-O5 -147°; C3-C4-N6-C7 177°; C4-N6-C7-C8 -1°; C10-C11-C12-O13 0°, 0.37
3: C1-C2-C3-C4 -123°; C2-C3-C4-O5 -79°; C3-C4-N6-C7 -176°; C4-N6-C7-C8 -2°; C10-C11-C12-O13 -178°, 1.21
4: C1-C2-C3-C4 -123°; C2-C3-C4-O5 -72°; C3-C4-N6-C7 -178°; C4-N6-C7-C8 -2°; C10-C11-C12-O13 180°, 1.21
5: C1-C2-C3-C4 -127°; C2-C3-C4-O5 -59°; C3-C4-N6-C7 180°; C4-N6-C7-C8 4°; C10-C11-C12-O13 0°, 1.65

c1cc(/N=N/[C@H]2CC[C@H]3SCSC[C@@H]3N2)nnn1

1: C2-C3-N4-N5 -26°; N4-N5-C6-C7 116°; N5 on C6 axial; S10 on C9 equatorial; C13 on C14 equatorial; C8 on C9 equatorial; N15 on C14 equatorial, 0.00
2: C2-C3-N4-N5 24°; N4-N5-C6-C7 114°; N5 on C6 axial; S10 on C9 equatorial; C13 on C14 equatorial; C8 on C9 equatorial; N15 on C14 equatorial, 0.04
3: C2-C3-N4-N5 27°; N4-N5-C6-C7 116°; N5 on C6 axial; S10 on C9 equatorial; C13 on C14 equatorial; C8 on C9 equatorial; N15 on C14 equatorial, 0.05
4: C2-C3-N4-N5 -136°; N4-N5-C6-C7 110°; N5 on C6 axial; S10 on C9 equatorial; C13 on C14 equatorial; C8 on C9 equatorial; N15 on C14 equatorial, 1.10
5: C2-C3-N4-N5 -134°; N4-N5-C6-C7 117°; N5 on C6 axial; S10 on C9 equatorial; C13 on C14 equatorial; C8 on C9 equatorial; N15 on C14 equatorial, 1.14

c1cc(/N=N/[C@H]2CC[C@@H]3SCSC[C@H]3N2)nnn1

1: C2-C3-N4-N5 32°; N4-N5-C6-C7 -101°; N5 on C6 equatorial; S10 on C9 equatorial; C13 on C14 equatorial; C8 on C9 equatorial; N15 on C14 equatorial, 0.00
2: C2-C3-N4-N5 -35°; N4-N5-C6-C7 94°; N5 on C6 equatorial; S10 on C9 equatorial; C13 on C14 equatorial; C8 on C9 equatorial; N15 on C14 equatorial, 0.66
3: C2-C3-N4-N5 23°; N4-N5-C6-C7 96°; N5 on C6 equatorial; S10 on C9 equatorial; C13 on C14 equatorial; C8 on C9 equatorial; N15 on C14 equatorial, 1.17
4: C2-C3-N4-N5 -139°; N4-N5-C6-C7 -106°; N5 on C6 equatorial; S10 on C9 equatorial; C13 on C14 equatorial; C8 on C9 equatorial; N15 on C14 equatorial, 1.97

c1cc(/N=N/[C@H]2CC[C@@H]3SCSC[C@@H]3N2)nnn1

1: C2-C3-N4-N5 136°; N4-N5-C6-C7 118°, 0.00
2: C2-C3-N4-N5 -136°; N4-N5-C6-C7 107°, 0.23
3: C2-C3-N4-N5 -33°; N4-N5-C6-C7 105°, 0.59
4: C2-C3-N4-N5 8°; N4-N5-C6-C7 101°, 0.86

C#CC[C@H](C=C)OC(=O)Cc1ccc(F)cc1

1: C2-C3-C4-C5 -175°; C3-C4-C5-C6 -113°; C3-C4-O7-C8 -150°; C4-O7-C8-O9 3°; O7-C8-C10-C11 73°, 0.00
2: C2-C3-C4-C5 -178°; C3-C4-C5-C6 -119°; C3-C4-O7-C8 -127°; C4-O7-C8-O9 -8°; O7-C8-C10-C11 -83°, 0.26
3: C2-C3-C4-C5 59°; C3-C4-C5-C6 -124°; C3-C4-O7-C8 -81°; C4-O7-C8-O9 -5°; O7-C8-C10-C11 -87°, 0.61
4: C2-C3-C4-C5 -66°; C3-C4-C5-C6 115°; C3-C4-O7-C8 -80°; C4-O7-C8-O9 -4°; O7-C8-C10-C11 -79°, 0.64
5: C2-C3-C4-C5 67°; C3-C4-C5-C6 8°; C3-C4-O7-C8 -72°; C4-O7-C8-O9 -6°; O7-C8-C10-C11 -70°, 1.03

NCNCNC(=O)N(Cc1nnns1)C(=O)C1CC1

1: H20-N1-C2-N3 -174°; N1-C2-N3-C4 -179°; C2-N3-C4-N5 -57°; N3-C4-N5-C6 -66°; C4-N5-C6-O7 -7°; hydrogen bond N5-H···O16 1.83 Å, 0.00
2: H20-N1-C2-N3 -175°; N1-C2-N3-C4 -178°; C2-N3-C4-N5 -58°; N3-C4-N5-C6 -71°; C4-N5-C6-O7 0°; hydrogen bond N5-H···O16 1.83 Å, 0.20
3: H20-N1-C2-N3 173°; N1-C2-N3-C4 -73°; C2-N3-C4-N5 169°; N3-C4-N5-C6 68°; C4-N5-C6-O7 7°; hydrogen bond N5-H···O16 1.83 Å, 1.48
4: H20-N1-C2-N3 73°; N1-C2-N3-C4 -79°; C2-N3-C4-N5 172°; N3-C4-N5-C6 71°; C4-N5-C6-O7 7°; hydrogen bond N5-H···O16 1.82 Å, 2.05
5: H20-N1-C2-N3 67°; N1-C2-N3-C4 72°; C2-N3-C4-N5 -171°; N3-C4-N5-C6 -70°; C4-N5-C6-O7 -5°; hydrogen bond N5-H···N11 2.17 Å, 4.80